Computed positions (Å) and forces (eV/Å, ±0.009), a distorted molecule. Atoms in the order of the SMILES, hydrogens last

O=C[C@H](/C=C/[C@H]1CO1)C(F)F

Energy above the relaxed shape: 6.057 eV

atom x y z Fx Fy Fz
O1 0.731 1.564 3.251 10.672 6.996 11.602
C2 0.074 1.064 2.572 -11.045 -4.353 -11.872
C3 0.670 0.104 1.471 -11.128 -3.070 0.213
C4 -0.118 0.161 0.173 -0.281 2.511 -3.007
C5 0.512 0.448 -1.001 -4.218 -0.981 1.134
C6 -0.040 0.662 -2.343 -3.303 -0.821 -0.388
C7 -0.591 -0.388 -3.201 -1.900 -2.058 12.778
O8 -1.661 0.642 -2.375 4.558 -1.611 -2.066
C9 0.331 -1.249 2.027 -1.442 -2.729 -2.202
F10 0.786 -2.256 1.118 -0.180 1.450 1.829
F11 -1.083 -1.537 2.082 1.949 1.282 -0.339
H12 -0.971 1.577 2.399 0.521 -1.712 -0.047
H13 1.554 0.401 1.540 7.907 1.617 -0.380
H14 -1.196 0.351 -0.054 0.376 -0.874 1.711
H15 1.465 0.465 -0.847 6.047 0.317 -0.225
H16 0.330 1.450 -2.936 0.445 1.294 -0.093
H17 -0.620 -0.631 -4.111 -0.378 -0.514 -7.364
H18 -0.677 -1.591 -2.485 0.252 3.762 -2.269
H19 0.587 -1.442 3.028 1.149 -0.504 0.988